Reaction thermochemistry, calculated (gas phase, 298.15 K, ±3 kJ/mol)

reaction,type,reaction enthalpy (kJ/mol),ΔG (kJ/mol),log10 K
COc1ccc(C(CCCl)N=O)cc1 + Cl → CCC(N=O)c1ccc(OC)cc1 + ClCl,reverse of the chlorination of a saturated carbon,120.3,116.5,-20.4
COc1ccc(C(N=O)C(C)Cl)cc1 + Cl → CCC(N=O)c1ccc(OC)cc1 + ClCl,reverse of the chlorination of a saturated carbon,126.4,122.6,-21.5
CCC(N=O)c1ccc(OC)cc1Cl + Cl → CCC(N=O)c1ccc(OC)cc1 + ClCl,reverse of the chlorination of the aromatic ring,120.8,117.6,-20.6
CCC(N=O)c1ccc(OC)c([N+](=O)[O-])c1 + O → CCC(N=O)c1ccc(OC)cc1 + O[N+](=O)[O-],reverse of the nitration of the aromatic ring with nitric acid,102.3,96.3,-16.9
CC + COc1ccc(C(C)N=O)cc1 → CCC(N=O)c1ccc(OC)cc1 + C,reverse of the exchange of groups with methane,-12.4,-8.4,1.5
CCC(N=O)c1ccc(OC)c(Cl)c1 + Cl → CCC(N=O)c1ccc(OC)cc1 + ClCl,reverse of the chlorination of the aromatic ring,115.1,112.2,-19.7
CCC(N=O)c1ccc(OC)cc1[N+](=O)[O-] + O → CCC(N=O)c1ccc(OC)cc1 + O[N+](=O)[O-],reverse of the nitration of the aromatic ring with nitric acid,112.7,105.5,-18.5